Calculated isomers (gas phase, 298.15 K, ±0.3 kcal/mol)

**C9H14F3NO2S**

isomer: relative enthalpy (kcal/mol)
C[C@@H]1CO[C@H](OC(F)(F)F)C[C@@H]2SCN[C@@H]12: 0.0
C[C@@H]1CO[C@@H](OC(F)(F)F)C[C@H]2SCN[C@H]12: 1.1
C[C@@H]1CO[C@@H](OC(F)(F)F)C[C@@H]2SCN[C@H]12: 2.4
C[C@@H]1CO[C@@H](OC(F)(F)F)C[C@H]2SCN[C@@H]12: 2.9

**C4H11N3O2**

NCCNC(=O)NCO: 0.0
N[C@@H]1COCN[C@H]1NO: 59.4
CONC(=O)NN(C)C: 72.7

**C11H20F3NO2Si**

C[Si](C)(C)[C@@]12CCNC[C@@H]1CO[C@@H](C(F)(F)F)O2: 0.0
C[Si](C)(C)[C@@]12CCNC[C@H]1CO[C@H](C(F)(F)F)O2: 0.9
C[Si](C)(C)[C@@]12CCNC[C@@H]1CO[C@H](C(F)(F)F)O2: 1.2
C[Si](C)(C)[C@@]12CCNC[C@H]1CO[C@@H](C(F)(F)F)O2: 2.1